# Electron affinities of radicals, computed (isolated molecules, 298.15 K, from a machine-learned potential, ±0.6 kcal/mol)

{"radical": "O=[N+]([O-])c1cc2ccc([S])cc2o1", "anion": "O=[N+]([O-])c1cc2ccc([S-])cc2o1", "electron_affinity_kcal_per_mol": 70.3}
{"radical": "[C]#CCNc1cccc(C#N)c1", "anion": "[C-]#CCNc1cccc(C#N)c1", "electron_affinity_kcal_per_mol": 81.5}
{"radical": "C#CC[N]c1cccc(C#N)c1", "anion": "C#CC[N-]c1cccc(C#N)c1", "electron_affinity_kcal_per_mol": 56.4}
{"radical": "C1[N]C2CCC2N1", "anion": "C1[N-]C2CCC2N1", "electron_affinity_kcal_per_mol": 22.7}
{"radical": "[CH2]C(=O)Nc1cccc(C=CCC2CC2)c1", "anion": "[CH2-]C(=O)Nc1cccc(C=CCC2CC2)c1", "electron_affinity_kcal_per_mol": 45.2}
{"radical": "CC(=O)[N]c1cccc(C=CCC2CC2)c1", "anion": "CC(=O)[N-]c1cccc(C=CCC2CC2)c1", "electron_affinity_kcal_per_mol": 62.4}
{"radical": "[NH]c1[nH]ncc1O", "anion": "[NH-]c1[nH]ncc1O", "electron_affinity_kcal_per_mol": 35.4}
{"radical": "NC1=C(O)C=N[N]1", "anion": "Nc1[n-]ncc1O", "electron_affinity_kcal_per_mol": 50.1}
{"radical": "Nc1[nH]ncc1[O]", "anion": "Nc1[nH]ncc1[O-]", "electron_affinity_kcal_per_mol": 34.4}
{"radical": "[O]C(=O)c1nc(-c2ccccc2)co1", "anion": "O=C([O-])c1nc(-c2ccccc2)co1", "electron_affinity_kcal_per_mol": 92.1}
{"radical": "[CH2]S(=O)(=O)c1cccc(NCO)c1", "anion": "[CH2-]S(=O)(=O)c1cccc(NCO)c1", "electron_affinity_kcal_per_mol": 54.6}
{"radical": "CS(=O)(=O)c1cccc([N]CO)c1", "anion": "CS(=O)(=O)c1cccc([N-]CO)c1", "electron_affinity_kcal_per_mol": 57.5}
{"radical": "CS(=O)(=O)c1cccc(NC[O])c1", "anion": "CS(=O)(=O)c1cccc(NC[O-])c1", "electron_affinity_kcal_per_mol": 65.2}